Conformers (calculated, gas phase, atoms numbered as in the SMILES, hydrogens last, machine-learned potential, ±0.1 kcal/mol):

C1CC[C@@H]2[C@@H]3CCCC[C@@H]3SC[C@@H]2NC1

conformer: shape | energy above the lowest (kcal/mol)
1: C3 on C4 equatorial; C6 on C5 axial; C9 on C10 equatorial; N14 on C13 axial; C4 on C5 equatorial; S11 on C10 axial | 0.00
2: differs in other angles | 3.96
3: differs in other angles | 5.21
4: differs in other angles | 5.44
5: differs in other angles | 7.80

C1CC[C@@H]2[C@@H]3CCCC[C@H]3SC[C@@H]2NC1

conformer: shape; energy above the lowest (kcal/mol)
1: differs in other angles; 0.00
2: differs in other angles; 4.93
3: differs in other angles; 5.17
4: differs in other angles; 5.68
5: differs in other angles; 5.80

C1CC[C@@H]2[C@@H]3CCCC[C@H]3SC[C@H]2NC1

1: differs in other angles; 0.00
2: differs in other angles; 2.31
3: differs in other angles; 4.35
4: differs in other angles; 5.39